# Calculated enthalpies of isomers (gas phase, 298.15 K)

## C12H15NO2 (±0.2 kcal/mol)

isomer: relative enthalpy (kcal/mol)
- COC(=O)C/N=C/CCc1ccccc1: 0.0
- COC(=O)C/N=C\CCc1ccccc1: 2.4

## C17H28FNO3SSi (±0.3 kcal/mol)

- C[Si](C)(C)Cc1onc([C@H](F)CO)c1CS[C@@H]1CC[C@@H](C=O)CC1: 0.0
- C[Si](C)(C)Cc1onc([C@H](F)CO)c1CS[C@@H]1CC[C@H](C=O)CC1: 3.8

## C14H14F3N3OS (±0.9 kcal/mol)

- O[C@H](c1nnsn1)[C@@H]1CCCCc2cc(C(F)(F)F)ccc21: 0.0
- FC(F)(F)O[C@]1(Cc2ccc3nnncc3c2)CCCSC1: 22.9

## C7H8N2O2 (±0.5 kcal/mol)

- CC(=O)Oc1cc(N)ccn1: 0.0
- NCc1cc(C(=O)O)ccn1: 0.6

## C11H11ClO2 (±0.2 kcal/mol)

- C[C@H]1COC(=O)[C@@H]1c1ccc(Cl)cc1: 0.0
- C[C@H]1COC(=O)[C@H]1c1ccc(Cl)cc1: 1.1

## C19H22N2O2 (±0.3 kcal/mol)

- O=C(Nc1ccc2ccccc2c1)[C@]12CNCC[C@@H]1CCCO2: 0.0
- O=C(Nc1ccc2ccccc2c1)[C@]12CNCC[C@H]1CCCO2: 0.5

## C7H11N3O (±0.2 kcal/mol)

- CN(C)c1cc(/C=N\O)c[nH]1: 0.0
- CN(C)c1cc(/C=N/O)c[nH]1: 0.2

## C2H4ClNO (±0.2 kcal/mol)

- NC(=O)CCl: 0.0
- NCC(=O)Cl: 11.0
- O/C=N/CCl: 21.2
- C/C(Cl)=N/O: 46.7
- C/[N+]([O-])=C/Cl: 66.8